Conformers of CCc1cnccc1CN (calculated, isolated molecules, atoms numbered as in the SMILES, hydrogens last, ±0.1 kcal/mol):

| conformer | shape | ΔE (kcal/mol) |
| --- | --- | --- |
| 1 | C1-C2-C3-C4 77°; C7-C8-C9-N10 -111°; C8-C9-N10-H21 178° | 0.00 |
| 2 | C1-C2-C3-C4 -75°; C7-C8-C9-N10 107°; C8-C9-N10-H21 -54° | 0.52 |
| 3 | C1-C2-C3-C4 -3°; C7-C8-C9-N10 94°; C8-C9-N10-H21 59° | 1.12 |
| 4 | C1-C2-C3-C4 -7°; C7-C8-C9-N10 78°; C8-C9-N10-H21 177° | 2.09 |